A distorted molecule: computed positions (Å) and forces (meV/Å, ±9); atoms in the order of the SMILES, hydrogens last

CC#C/C=C/C=C/C=C/NC(C)=O

Energy above the relaxed shape: 571 meV

C1: at (-0.607, -3.019, -6.505); force (7, -35, -27)
C2: at (-0.681, -2.746, -5.075); force (3, 2, 10)
C3: at (-0.737, -2.511, -3.889); force (-2, -3, 15)
C4: at (-0.821, -2.267, -2.492); force (12, 18, -25)
C5: at (-0.322, -1.166, -1.891); force (0, -1, -11)
C6: at (-0.418, -0.928, -0.475); force (-10, 5, 19)
C7: at (0.075, 0.173, 0.131); force (-4, 10, 19)
C8: at (-0.019, 0.425, 1.547); force (10, 13, -9)
C9: at (0.482, 1.534, 2.117); force (66, 10, -32)
N10: at (0.402, 1.804, 3.476); force (55, 18, 431)
C11: at (0.926, 2.944, 4.036); force (-264, 1204, 724)
C12: at (0.748, 3.168, 5.563); force (2147, -9234, -1922)
O13: at (1.483, 3.794, 3.371); force (107, -145, -231)
H14: at (-1.213, -3.887, -6.763); force (9, 18, 6)
H15: at (0.419, -3.220, -6.808); force (-11, 5, 10)
H16: at (-0.969, -2.169, -7.080); force (-5, 10, -3)
H17: at (-1.319, -3.017, -1.890); force (-11, -19, 7)
H18: at (0.176, -0.416, -2.494); force (1, 1, 3)
H19: at (-0.919, -1.683, 0.124); force (-1, -8, 1)
H20: at (0.573, 0.926, -0.472); force (2, 0, 0)
H21: at (-0.518, -0.320, 2.158); force (-5, -17, 8)
H22: at (0.986, 2.306, 1.555); force (0, 0, 6)
H23: at (-0.049, 1.138, 4.077); force (-31, -3, -3)
H24: at (1.743, 2.824, 5.991); force (-1071, 847, -281)
H25: at (0.034, 2.363, 5.934); force (531, 1374, -137)
H26: at (0.515, 4.068, 5.786); force (-1534, 5927, 1425)

Bond to hydrogen, length, relaxed length, force on H away from its neighbour:
C1–H14 1.090 1.090 -21
C1–H15 1.089 1.089 -14
C1–H16 1.088 1.088 11
C4–H17 1.083 1.083 22
C5–H18 1.084 1.084 -1
C6–H19 1.086 1.086 7
C7–H20 1.086 1.086 1
C8–H21 1.085 1.085 18
C9–H22 1.080 1.080 -3
N10–H23 1.004 1.004 14
C12–H24 1.136 1.089 -1300
C12–H25 1.138 1.088 -1350
C12–H26 0.956 1.086 6286